Calculated conformers (isolated molecules, atoms numbered as in the SMILES, hydrogens last, ±0.004 eV)

C#C[C@H]1[C@H](O)N[C@H](COC(F)(F)F)N1C:

conformer	shape	relative energy (eV)
1	C3-C4-O5-H19 -57°; N6-C7-C8-O9 -56°; C7-C8-O9-C10 -176°; C8-O9-C10-F11 -179°	0.000
2	C3-C4-O5-H19 -46°; N6-C7-C8-O9 64°; C7-C8-O9-C10 177°; C8-O9-C10-F11 179°	0.042
3	C3-C4-O5-H19 -45°; N6-C7-C8-O9 91°; C7-C8-O9-C10 -72°; C8-O9-C10-F11 73°	0.147
4	C3-C4-O5-H19 168°; N6-C7-C8-O9 -57°; C7-C8-O9-C10 -177°; C8-O9-C10-F11 61°	0.189
5	C3-C4-O5-H19 166°; N6-C7-C8-O9 162°; C7-C8-O9-C10 176°; C8-O9-C10-F11 -62°	0.219

C#C[C@H]1[C@H](O)N[C@@H](COC(F)(F)F)N1C:

conformer	shape	relative energy (eV)
1	C3-C4-O5-H19 -166°; N6-C7-C8-O9 55°; C7-C8-O9-C10 176°; C8-O9-C10-F11 -61°	0.000
2	C3-C4-O5-H19 -75°; N6-C7-C8-O9 -65°; C7-C8-O9-C10 176°; C8-O9-C10-F11 179°	0.037
3	C3-C4-O5-H19 -167°; N6-C7-C8-O9 -165°; C7-C8-O9-C10 -178°; C8-O9-C10-F11 -59°	0.040
4	C3-C4-O5-H19 -163°; N6-C7-C8-O9 -70°; C7-C8-O9-C10 176°; C8-O9-C10-F11 179°	0.050
5	C3-C4-O5-H19 -167°; N6-C7-C8-O9 47°; C7-C8-O9-C10 83°; C8-O9-C10-F11 144°	0.070

C#C[C@H]1[C@@H](O)N[C@H](COC(F)(F)F)N1C:

conformer	shape	relative energy (eV)
1	C3-C4-O5-H19 64°; N6-C7-C8-O9 64°; C7-C8-O9-C10 180°; C8-O9-C10-F11 -60°	0.000
2	C3-C4-O5-H19 64°; N6-C7-C8-O9 -54°; C7-C8-O9-C10 -172°; C8-O9-C10-F11 -179°	0.007
3	C3-C4-O5-H19 62°; N6-C7-C8-O9 61°; C7-C8-O9-C10 104°; C8-O9-C10-F11 64°	0.025
4	C3-C4-O5-H19 62°; N6-C7-C8-O9 169°; C7-C8-O9-C10 179°; C8-O9-C10-F11 59°	0.035
5	C3-C4-O5-H19 64°; N6-C7-C8-O9 -47°; C7-C8-O9-C10 -80°; C8-O9-C10-F11 -146°	0.058

C#C[C@H]1[C@](OC)(C(N)=O)[C@H](N)[C@@]2(F)O[C@@H](C(C)(C)C)C[C@]12C(N)=O:

conformer	shape	relative energy (eV)
1	C3-C4-O5-C6 158°; C3-C4-C7-N8 113°; C4-C7-N8-H30 -12°; C4-C10-N11-H33 -65°; O14-C15-C16-C17 -57°; hydrogen bond N11-H···O9 2.24 Å	0.000
2	C3-C4-O5-C6 -86°; C3-C4-C7-N8 -172°; C4-C7-N8-H30 177°; C4-C10-N11-H33 -85°; O14-C15-C16-C17 -56°; hydrogen bond N8-H···N11 2.02 Å	0.110
3	C3-C4-O5-C6 179°; C3-C4-C7-N8 -79°; C4-C7-N8-H30 -31°; C4-C10-N11-H33 79°; O14-C15-C16-C17 -56°; hydrogen bond N8-H···N11 2.05 Å	0.187
4	C3-C4-O5-C6 176°; C3-C4-C7-N8 81°; C4-C7-N8-H30 -3°; C4-C10-N11-H33 -60°; O14-C15-C16-C17 -61°; hydrogen bond N11-H···O9 2.12 Å; hydrogen bond N23-H···O5 1.85 Å	0.189

C#C[C@H]1[C@](OC)(C(N)=O)[C@@H](N)[C@]2(F)O[C@H](C(C)(C)C)C[C@@]12C(N)=O:

conformer	shape	relative energy (eV)
1	C3-C4-O5-C6 -77°; C3-C4-C7-N8 -173°; C4-C7-N8-H30 7°; C4-C10-N11-H33 58°; O14-C15-C16-C17 176°; hydrogen bond N8-H···N11 2.26 Å; hydrogen bond N23-H···O14 2.13 Å	0.000
2	C3-C4-O5-C6 -77°; C3-C4-C7-N8 -172°; C4-C7-N8-H30 7°; C4-C10-N11-H33 179°; O14-C15-C16-C17 174°; hydrogen bond N8-H···N11 2.19 Å; hydrogen bond N23-H···O9 1.94 Å	0.018
3	C3-C4-O5-C6 -67°; C3-C4-C7-N8 175°; C4-C7-N8-H30 -15°; C4-C10-N11-H33 43°; O14-C15-C16-C17 175°	0.059
4	C3-C4-O5-C6 72°; C3-C4-C7-N8 175°; C4-C7-N8-H30 -177°; C4-C10-N11-H33 -159°; O14-C15-C16-C17 174°	0.140
5	C3-C4-O5-C6 -159°; C3-C4-C7-N8 63°; C4-C7-N8-H30 -173°; C4-C10-N11-H33 -78°; O14-C15-C16-C17 178°; hydrogen bond N23-H···O14 2.07 Å	0.177

C#C[C@H]1[C@](OC)(C(N)=O)[C@@H](N)[C@]2(F)O[C@@H](C(C)(C)C)C[C@@]12C(N)=O:

conformer	shape	relative energy (eV)
1	C3-C4-O5-C6 -78°; C3-C4-C7-N8 -174°; C4-C7-N8-H30 176°; C4-C10-N11-H33 180°; O14-C15-C16-C17 -178°; hydrogen bond N8-H···N11 2.19 Å; hydrogen bond N23-H···O9 1.93 Å	0.000
2	C3-C4-O5-C6 -75°; C3-C4-C7-N8 -177°; C4-C7-N8-H30 172°; C4-C10-N11-H33 180°; O14-C15-C16-C17 59°; hydrogen bond N8-H···N11 2.30 Å	0.027
3	C3-C4-O5-C6 -79°; C3-C4-C7-N8 -13°; C4-C7-N8-H30 -171°; C4-C10-N11-H33 -64°; O14-C15-C16-C17 61°; hydrogen bond N8-H···O24 1.99 Å; hydrogen bond N23-H···O14 2.02 Å	0.081
4	C3-C4-O5-C6 -166°; C3-C4-C7-N8 76°; C4-C7-N8-H30 -172°; C4-C10-N11-H33 70°; O14-C15-C16-C17 -60°; hydrogen bond N23-H···O14 2.10 Å	0.170